Deprotonation enthalpies (computed, isolated molecules, 298.15 K, from a machine-learned potential, ±0.02 eV)

CC(C)(COC(=O)C1CCCSC1)c1nncc2[nH]ccc12:

{"ion_formed": "CC(C)(COC(=O)C1CCCSC1)c1nncc2[n-]ccc12", "atom": "N", "deprotonation_enthalpy_ev": 14.340}
{"ion_formed": "CC(C)(COC(=O)[C-]1CCCSC1)c1nncc2[nH]ccc12", "atom": "C", "deprotonation_enthalpy_ev": 15.519}

N#CCC(=O)c1cccc(C(N)=O)c1:

{"ion_formed": "N#C[CH-]C(=O)c1cccc(C(N)=O)c1", "atom": "C", "deprotonation_enthalpy_ev": 14.146}
{"ion_formed": "N#CCC(=O)c1cccc(C([NH-])=O)c1", "atom": "N", "deprotonation_enthalpy_ev": 14.843}

CC(C)(C)CC(F)CO:

{"ion_formed": "CC(C)(C)CC(F)C[O-]", "atom": "O", "deprotonation_enthalpy_ev": 16.009}

CSCNC(=O)NCSC:

{"ion_formed": "CSC[N-]C(=O)NCSC", "atom": "N", "deprotonation_enthalpy_ev": 15.099}

C#CCCC(C)O:

{"ion_formed": "C#CCCC(C)[O-]", "atom": "O", "deprotonation_enthalpy_ev": 16.021}
{"ion_formed": "[C-]#CCCC(C)O", "atom": "C", "deprotonation_enthalpy_ev": 16.078}